Bond dissociation enthalpies of C=CN1CCC(C2CC2)CC1, calculated (gas phase, 298.15 K, ±2 kJ/mol)

bond  radicals formed                             bond dissociation enthalpy (kJ/mol)
C-H   C=CN1[CH]CC(C2CC2)CC1 + hydrogen atom, [H]  384
C-H   C=CN1CC[C](C2CC2)CC1 + hydrogen atom, [H]   404
C-N   vinyl radical, [CH]=C + C1CC(C2CC2)CC[N]1   407
C-C   C=CN1CC[CH]CC1 + [CH]1CC1                   414
C-H   C=CN1C[CH]C(C2CC2)CC1 + hydrogen atom, [H]  419
C-H   C=CN1CCC([C]2CC2)CC1 + hydrogen atom, [H]   446
C-H   C=[C]N1CCC(C2CC2)CC1 + hydrogen atom, [H]   447
C-H   C=CN1CCC(C2[CH]C2)CC1 + hydrogen atom, [H]  455
C-H   [CH]=CN1CCC(C2CC2)CC1 + hydrogen atom, [H]  470